## Geometry, calculated (gas phase, Å, at the energy minimum)

13
C4H5BO3
O 1.873 1.527 0.993
C -1.864 -0.882 -0.599
O 2.595 -0.385 -0.176
B 1.586 0.397 0.287
H -2.634 -1.507 -1.014
H 1.082 1.998 1.259
C -0.451 -1.058 -0.684
H 3.456 -0.029 0.053
H -2.932 0.775 0.449
C -2.053 0.249 0.127
O -0.868 0.787 0.497
H 0.084 -1.847 -1.183
C 0.126 -0.025 -0.007
SMILES: 2-dihydroxyborylfuran, OB(O)c1ccco1

19
C7H7F3O2
O 0.359 1.172 -2.751
C -0.476 -1.423 -0.520
O -0.075 0.263 0.884
H -0.894 2.669 -2.282
F 0.448 -0.263 3.640
H -2.030 0.527 -1.770
C 0.516 -0.853 1.377
H -0.848 -1.976 -1.364
C 0.311 -1.918 0.569
F 2.257 0.163 2.568
H -1.965 1.582 -0.353
H 0.669 -2.918 0.732
C -0.688 -0.102 -0.280
C 1.244 -0.703 2.662
C -0.362 1.877 -1.760
F 1.745 -1.880 3.038
H 0.842 0.463 -2.320
H 0.313 2.339 -1.035
C -1.365 0.980 -1.036
SMILES: OCCc1ccc(C(F)(F)F)o1

23
C11H9ClO2
C 1.939 0.925 -2.329
H -2.192 -1.740 -0.128
H 2.847 1.508 -2.365
H -1.310 -1.161 -2.251
H -0.011 2.072 3.170
C -0.260 0.224 3.714
H 1.761 1.007 -0.198
C 1.375 0.449 -3.504
C -1.568 -1.179 0.544
C -1.694 -1.088 1.964
H -0.219 -0.663 -4.406
C 0.151 -0.113 -1.068
H -2.435 -1.554 2.588
C -0.491 -0.419 0.201
H -0.848 -0.269 4.483
O 0.061 0.129 1.323
C -0.399 -0.579 -2.266
Cl 2.135 0.797 -5.018
O -0.485 1.618 3.870
C -0.685 -0.287 2.389
C 0.207 -0.304 -3.481
H 0.793 -0.015 3.883
C 1.325 0.642 -1.116
SMILES: OCc1ccc(-c2ccc(Cl)cc2)o1

22
C10H9NO2
H 1.908 1.194 -1.530
C 0.185 -3.290 0.811
C 0.107 2.407 -0.951
H -1.174 -1.631 0.907
H -3.093 2.155 -0.095
H -2.251 3.702 -0.237
C 0.957 1.264 -1.033
C -0.984 2.025 -0.240
C 2.192 -2.971 -0.203
C 0.325 0.262 -0.360
O -2.232 2.928 1.626
N 1.360 -3.800 0.436
H -2.154 2.073 2.053
C -0.207 -1.978 0.577
C -2.211 2.718 0.222
O -0.868 0.715 0.126
H 2.627 -1.033 -1.000
H -0.482 -3.968 1.327
C 0.670 -1.122 -0.087
H 0.283 3.386 -1.361
H 3.143 -3.391 -0.503
C 1.901 -1.645 -0.485
SMILES: OCc1ccc(-c2ccncc2)o1

17
C8H6O2S
C -2.358 1.243 1.564
C 0.583 -0.062 -0.309
C 2.315 -0.949 -1.437
H 2.297 1.195 -0.744
C 1.808 0.238 -0.812
H -2.020 3.368 2.025
O 0.287 -1.382 -0.585
H 3.253 -1.092 -1.940
C -1.701 2.438 1.587
S -0.185 2.343 0.792
C -0.418 0.678 0.416
O 1.272 -3.159 -1.632
H 0.434 -3.515 -1.325
C 1.347 -1.876 -1.260
C -1.624 0.229 0.891
H -1.962 -0.786 0.759
H -3.329 1.090 2.009
SMILES: Oc1ccc(-c2cccs2)o1